## Calculated reaction enthalpies from bond strengths (isolated molecules, 298.15 K, bond dissociation enthalpies in kJ/mol, from a machine-learned potential, ±2 kJ/mol)

C=Cc1cscc1CN + bromine (BrBr) -> NCc1cscc1Br + C=CBr
Broken: C-C in C=Cc1cscc1CN 494.6, Br-Br in bromine (BrBr) 192.5
Formed: C-Br in NCc1cscc1Br 353.5, C-Br in C=CBr 333.9
ΔH = 687.1 - 687.4 = -0.3 kJ/mol